Tautomers, calculated (gas phase, 298.15 K, machine-learned potential, ±1.9 kJ/mol)

| tautomer A | tautomer B | ΔH (A to B) (kJ/mol) | ΔG (A to B) (kJ/mol) |
| --- | --- | --- | --- |
| CC1C=C(O)N(C(=O)O)CC1 | CC1CCN(C(=O)O)C(=O)C1 | -81.3 | -81.2 |
| CC1C=C(O)N(C)CC1 | CC1CCN(C)C(=O)C1 | -100.4 | -102.2 |